**Tautomers, computed (gas phase, 298.15 K, machine-learned potential, ±0.4 kcal/mol)**

tautomer A,tautomer B,ΔH (A to B) (kcal/mol),ΔG (A to B) (kcal/mol)
O=C(O)CC1C(=O)NC1c1ccc(F)cc1,O=C(O)CC1C(O)=NC1c1ccc(F)cc1,14.8,15.4
O=C(O)CC1C(=O)NC1c1ccc(F)cc1,O=C(O)CC1=C(O)NC1c1ccc(F)cc1,26.7,27.0
O=C(O)CC1C(=O)NC1c1ccc(F)cc1,O=C1NC(c2ccc(F)cc2)C1C=C(O)O,20.5,21.0
O=C(O)CC1C(=O)NC1c1ccc(F)cc1,OC(O)=CC1=C(O)NC1c1ccc(F)cc1,49.9,49.8
O=C(O)CC1CC(=O)N1,O=C1CC(C=C(O)O)N1,24.1,24.5
O=C(O)CC1CC(=O)N1,O=C(O)CC1CC(O)=N1,15.9,16.0
O=C(O)CC1CC(=O)N1,O=C(O)CC1C=C(O)N1,31.5,31.6
O=C(O)CC1CC(=O)N1,OC(O)=CC1CC(O)=N1,36.1,36.6
O=C(O)CC1CNC1=O,OC(O)=CC1=C(O)NC1,49.8,50.4
O=C(O)CC1CNC1=O,O=C(O)CC1=C(O)NC1,26.9,27.7
O=C(O)CC1CNC1=O,OC(O)=CC1CN=C1O,40.5,41.3
O=C(O)CC1CNC1=O,O=C1NCC1C=C(O)O,19.7,20.8
O=C(O)CC1NC(=O)C1c1ccco1,O=C(O)CC1NC(O)=C1c1ccco1,25.7,26.0
O=C(O)CC1NC(=O)C1c1ccco1,OC(O)=CC1NC(O)=C1c1ccco1,46.3,46.7
O=C(O)CC1NC(=O)C1c1ccco1,O=C1NC(C=C(O)O)C1c1ccco1,25.2,25.9
O=C(O)CC1NC(=O)C1c1ccco1,O=C(O)CC1N=C(O)C1c1ccco1,16.6,17.0
O=C1CC(B(O)O)N1,OB(O)C1C=C(O)N1,29.2,29.4
O=C1CC(B(O)O)N1,OB(O)C1CC(O)=N1,14.0,14.0
O=C1CC(C(=O)O)N1,O=C(O)C1C=C(O)N1,29.8,30.1
O=C1CC(C(=O)O)N1,O=C(O)C1CC(O)=N1,15.7,16.2
O=C1CC(C(=O)O)N1,OC1=NC(=C(O)O)C1,41.2,40.7
O=C1CC(C(=O)O)N1,OC1=CC(=C(O)O)N1,59.0,58.7
O=C1CC(C(F)(F)F)N1,OC1=NC(C(F)(F)F)C1,15.0,15.4
O=C1CC(C(F)(F)F)N1,OC1=CC(C(F)(F)F)N1,31.0,31.3
O=C1CC(C2CC2)N1,OC1=CC(C2CC2)N1,31.7,32.2
O=C1CC(C2CC2)N1,OC1=NC(C2CC2)C1,15.3,15.9